Computed positions (Å) and forces (eV/Å, ±0.009), distorted molecules. Atoms in the order of the SMILES, hydrogens last

CC(=O)CCC(=S)P(C)C

Energy above the relaxed shape: 7.556 eV

atom x y z Fx Fy Fz
C1 1.278 -3.058 -1.346 -2.851 4.854 -3.670
C2 0.304 -2.015 -0.672 -2.578 4.322 -6.502
O3 -0.441 -1.035 -1.356 4.185 -5.722 3.141
C4 0.305 -1.970 0.727 0.801 2.182 4.373
C5 -0.495 -0.602 1.258 13.382 -2.475 4.115
C6 0.409 0.627 0.895 -1.601 0.261 0.034
S7 2.047 0.768 0.704 -1.413 -0.485 0.266
P8 -0.815 1.998 1.012 3.877 3.543 1.338
C9 0.297 3.629 0.055 3.070 -9.161 1.422
C10 -1.829 1.672 -0.288 -8.052 -2.573 -4.593
H11 0.964 -3.081 -2.468 0.937 0.114 1.879
H12 0.989 -3.925 -0.954 -0.296 -3.783 1.791
H13 2.275 -2.708 -1.207 0.680 -0.179 0.178
H14 -0.218 -2.829 1.231 1.083 0.449 -0.518
H15 1.577 -1.833 1.025 -3.818 -0.578 -0.416
H16 -0.243 -0.692 2.481 -0.978 0.318 -2.892
H17 -1.418 -0.624 1.139 -8.055 0.313 -1.609
H18 1.228 3.585 0.602 -0.221 1.525 0.538
H19 -0.318 4.282 -0.291 -3.351 4.796 -1.184
H20 0.611 2.964 -0.799 -0.467 0.668 0.307
H21 -2.779 2.627 -0.450 3.346 -2.622 0.270
H22 -2.798 0.772 0.093 2.904 2.370 -0.906
H23 -1.499 1.135 -1.339 -0.583 1.862 2.638

C[S@@](=O)[C@@H]1CC[C@@H](CF)C1

Energy above the relaxed shape: 7.596 eV

atom x y z Fx Fy Fz
C1 1.866 -1.593 -2.268 3.364 4.135 -1.875
S2 1.726 0.165 -1.514 -1.269 -0.052 -0.623
O3 0.630 0.972 -2.171 1.030 -0.515 -0.447
C4 0.916 -0.290 -0.005 0.262 -4.013 2.178
C5 -0.410 -1.163 -0.153 -1.956 4.544 -3.614
C6 -1.485 -0.359 0.782 0.013 2.253 -18.199
C7 -1.049 0.993 0.628 4.876 4.992 -1.469
C8 -1.418 1.930 1.683 -8.455 -7.175 0.704
F9 -1.359 1.368 2.968 1.132 -1.035 0.805
C10 0.508 0.972 0.957 -7.495 -14.189 1.493
H11 0.937 -1.967 -2.361 -2.969 -1.535 -0.263
H12 2.585 -2.104 -1.697 0.511 -0.856 0.998
H13 2.384 -1.388 -3.284 -1.165 -0.339 1.514
H14 1.625 -1.131 0.414 -0.594 2.040 -0.060
H15 -0.478 -2.217 -0.127 0.676 -0.977 0.414
H16 -0.808 -0.874 -1.528 0.859 -0.779 4.016
H17 -2.420 -0.548 0.260 -0.399 0.044 0.476
H18 -1.478 -0.651 1.581 0.143 -5.503 15.539
H19 -1.025 1.639 -0.480 -0.732 -2.384 2.950
H20 -2.505 1.977 1.688 -0.286 1.520 -0.738
H21 -0.932 2.703 1.784 4.580 8.115 0.088
H22 1.048 1.581 0.651 8.106 10.958 -4.179
H23 0.735 0.539 1.928 -0.233 0.752 0.290